# Computed enthalpies of isomers (isolated molecules, 298.15 K)

## C10H17NO4S (±1.1 kJ/mol)

isomer: enthalpy above the lowest of these (kJ/mol)
O=[N+]([O-])[C@H]1C[C@@]2(CCO)CCCCO[C@@H]2S1: 13
O=[N+]([O-])[C@H]1C[C@]2(CCO)CCCCO[C@H]2S1: 12
O=[N+]([O-])[C@H]1C[C@@]2(CCO)CCCCO[C@H]2S1: 4
O=[N+]([O-])[C@H]1C[C@]2(CCO)CCCCO[C@@H]2S1: 0

## C13H13N5O3S (±4 kJ/mol)

O=S(=O)(CCOc1cnnnc1)Nc1cccc2[nH]ccc12: 77
CCOc1c(NS(=O)(=O)c2ccccc2)cnc2n[nH]nc12: 0

## C16H26N6OS (±1.4 kJ/mol)

CNc1c(N)ncc(NN)c1/C=N\[C@]12CCC[C@H](O)C[C@H]1CCS2: 55
CNc1c(N)ncc(NN)c1/C=N\[C@]12CCC[C@@H](O)C[C@H]1CCS2: 51
CNc1c(N)ncc(NN)c1/C=N/[C@]12CCC[C@@H](O)C[C@@H]1CCS2: 1
CNc1c(N)ncc(NN)c1/C=N/[C@]12CCC[C@H](O)C[C@@H]1CCS2: 0

## C15H17F3N2O3 (±1.4 kJ/mol)

O=C(OC(F)(F)F)[C@H]1[C@H]2CCCCC[C@@H]2[C@H]1Oc1ccnnc1: 16
O=C(OC(F)(F)F)[C@H]1[C@@H]2CCCCC[C@H]2[C@H]1Oc1ccnnc1: 16
O=C(OC(F)(F)F)[C@H]1[C@H]2CCCCC[C@@H]2[C@@H]1Oc1ccnnc1: 16
O=C(OC(F)(F)F)[C@H]1[C@H]2CCCCC[C@H]2[C@@H]1Oc1ccnnc1: 0